Deprotonation enthalpies of OB(O)C=C[SiH3], calculated (gas phase, 298.15 K, ±1.8 kJ/mol):

ion formed,atom,deprotonation enthalpy (kJ/mol)
[O-]B(O)C=C[SiH3],O,1471